A distorted molecule, calculated positions (Å) and forces (eV/Å, ±0.009). Atoms in the order of the SMILES, hydrogens last

CC(=O)O[C@H]1C=C1C(C)=O

Energy above the relaxed shape: 0.153 eV

atom x y z Fx Fy Fz
C1 1.889 -0.296 -2.308 0.013 -0.020 -0.029
C2 0.914 0.369 -1.385 -0.031 0.015 0.024
O3 1.151 1.317 -0.680 0.015 0.003 -0.005
O4 -0.291 -0.234 -1.436 0.004 -0.010 -0.016
C5 -1.300 0.381 -0.626 0.032 0.007 -0.010
C6 -2.376 -0.499 -0.146 0.008 -0.005 0.040
C7 -1.520 -0.099 0.755 -0.053 -0.010 -0.027
C8 -1.049 -0.127 2.158 0.018 0.018 -0.125
C9 0.416 0.110 2.365 -0.767 0.042 -3.542
O10 -1.836 -0.332 3.055 0.002 -0.010 0.047
H11 2.856 0.187 -2.220 0.000 -0.002 0.005
H12 1.527 -0.224 -3.331 0.003 0.000 0.012
H13 1.969 -1.353 -2.061 -0.005 0.013 0.003
H14 -1.454 1.412 -0.913 -0.004 0.006 0.005
H15 -3.223 -1.101 -0.415 -0.005 -0.001 -0.008
H16 0.625 0.105 3.341 0.807 -0.017 3.741
H17 0.982 -0.671 1.857 -0.014 0.006 -0.060
H18 0.706 1.054 1.903 -0.024 -0.035 -0.051

Bond to hydrogen, length, relaxed length, force on H away from its neighbour:
C1–H11 1.084 1.084 0.000
C1–H12 1.088 1.088 -0.012
C1–H13 1.088 1.088 -0.012
C5–H14 1.081 1.081 0.005
C6–H15 1.073 1.073 0.007
C9–H16 0.998 1.085 3.827
C9–H17 1.090 1.090 0.016
C9–H18 1.090 1.090 -0.015